Computed geometry (isolated molecules, Å, at the energy minimum):

CC(=O)C[C@@H]1CCC=C1c1ccncc1, C13H15NO

Rotational constants (GHz): 0.931, 0.379, 0.299

30
CC(=O)C[C@@H]1CCC=C1c1ccncc1 C13H15NO
C -3.5775 1.2378 1.6749
H 2.0305 -2.0501 1.1850
C -1.7919 2.6233 1.8695
C -1.4002 0.3597 1.1482
H -1.7681 -2.4532 0.8753
C 2.2647 0.6611 -1.5917
H -3.2410 -0.7651 1.0121
H 2.2742 -1.9929 -0.5521
H -1.4167 3.6081 2.1177
H 1.5721 1.8247 -3.2574
C -0.8073 -2.0236 0.6279
C 0.9142 -0.4628 0.2477
C -0.5022 -0.7206 0.7205
C 1.5302 -1.8737 0.2337
N -3.1094 2.4536 1.9813
C 0.3395 -2.8386 0.1018
C -0.9101 1.6281 1.4620
C 2.3622 1.1100 -3.0271
H 0.4932 -0.4984 -1.8784
C 0.9016 0.1893 -1.1310
H 3.3354 1.5530 -3.2130
H -4.6487 1.1080 1.7611
C -2.7829 0.1818 1.2591
H 0.4900 -3.7637 0.6578
H 1.4681 0.1867 0.9248
H 2.2201 0.2506 -3.6838
O 3.2204 0.6835 -0.8475
H 0.1467 1.8469 1.4042
H 0.2397 1.0620 -1.1450
H 0.1532 -3.1255 -0.9377

CP(C)[C@@H]1C[C@@H]1/C=C\c1ccc([N+](=O)[O-])cc1, C13H16NO2P

Rotational constants (GHz): 0.937, 0.173, 0.160

33
CP(C)[C@@H]1C[C@@H]1/C=C\c1ccc([N+](=O)[O-])cc1 C13H16NO2P
P -1.4758 -2.4647 -1.4146
H 3.4589 2.0686 -0.7253
C 2.7805 1.9056 0.1013
H -3.5185 -3.0035 -0.1539
C 2.1468 2.2935 2.3638
C 1.4647 0.4389 -1.3901
C 1.0442 1.4645 2.2303
C 0.8103 0.8584 1.0047
N 2.4014 2.9314 3.6589
H 3.8797 3.1657 1.4670
C -2.0146 -0.7502 -1.1354
O 3.4018 3.6266 3.7622
H 2.3719 0.2340 -1.9462
C -1.0530 0.3944 -1.4448
H -2.9216 -4.3869 -1.0912
C 1.6645 1.0790 -0.0839
H -2.0617 -0.2633 -3.2970
C 3.0270 2.5227 1.3172
H -3.7717 -3.0769 -1.9098
H -3.0657 0.8569 -2.2622
H -1.2807 -2.4753 1.0398
H 0.3985 1.2960 3.0775
H -1.1216 1.2312 -0.7639
H -2.6539 -0.5843 -0.2731
C -3.0766 -3.3086 -1.1039
H -0.4278 -3.8388 0.2914
H 0.2862 -2.2273 0.2347
C -0.6543 -2.7770 0.1981
H -0.0263 0.1835 0.9017
C -2.2496 0.1528 -2.3165
C 0.2974 0.1104 -1.9671
O 1.5979 2.7297 4.5584
H 0.3418 -0.3874 -2.9283

CP(C)[C@@H]1C[C@H]1/C=C/c1ccc([N+](=O)[O-])cc1, C13H16NO2P

Rotational constants (GHz): 1.445, 0.114, 0.112

33
CP(C)[C@@H]1C[C@H]1/C=C/c1ccc([N+](=O)[O-])cc1 C13H16NO2P
N -0.8946 -3.8179 -4.9562
H -1.5078 3.2200 1.4011
H -2.1844 2.2800 2.7465
H -0.5276 3.3413 5.3644
H -1.9224 4.0266 2.9139
C 0.2715 -0.9256 -2.0833
O -0.5369 -3.6478 -6.1132
C 1.8556 0.6172 2.4118
H -0.9705 1.6771 4.9380
C 0.4545 1.1563 2.4699
C 0.7119 -0.0396 0.2091
H -0.8219 -2.1493 -0.6863
H 0.7086 2.0843 5.3477
H 1.4974 1.9273 0.6718
H -1.4788 -3.8398 -2.3691
C -0.8815 -2.9848 -2.6434
C -1.5238 3.1080 2.4844
C -0.5004 -2.0350 -1.7115
C 0.6347 -0.7886 -3.4279
C 0.7063 0.0926 -1.1242
H 0.5443 -1.6360 -5.4126
C -0.1942 2.4391 4.8526
C 1.1628 1.0066 1.1333
P 0.1845 2.8363 3.1001
H -0.3284 0.4285 2.6619
H 1.0767 1.0175 -1.5539
H 2.6572 1.2572 2.7516
H 0.3811 -0.9686 0.6643
C 0.2636 -1.7309 -4.3757
C -0.4896 -2.8184 -3.9648
O -1.5665 -4.7629 -4.5677
H 1.9954 -0.4375 2.5985
H 1.2232 0.0667 -3.7311

CS(=O)(=O)c1cccc(C(F)(F)OC/C=N/O)c1C(=O)O, C11H11F2NO6S

Rotational constants (GHz): 0.451, 0.222, 0.164

32
CS(=O)(=O)c1cccc(C(F)(F)OC/C=N/O)c1C(=O)O C11H11F2NO6S
H 1.0451 -2.6395 -2.3893
C -3.2977 -0.7895 1.8681
O -3.0888 1.2095 0.2101
C 1.8673 -0.5345 -0.9774
F 2.0424 0.5010 -1.8478
C -2.1220 -2.0731 -1.3551
H 2.7065 2.5623 -0.5161
O 2.4053 4.0084 1.3318
O -4.4613 -0.7559 -0.4456
N 2.8598 2.7017 1.5350
H 4.0686 0.3815 -0.2749
O 2.1387 -0.1591 0.2884
C 2.9559 2.0852 0.4255
S -3.3092 -0.2057 0.2052
H 0.0916 2.5302 0.5302
H -4.1655 -0.3325 2.3397
H 2.3988 4.3700 2.2215
C 3.3253 0.6410 0.4762
O -0.4941 0.6568 1.7264
C -0.5956 -0.4450 -0.3890
H -2.3764 -0.4684 2.3448
O -0.0253 1.8302 -0.1284
H 3.6921 0.3886 1.4652
C -1.8833 -0.9708 -0.5425
F 2.7630 -1.4706 -1.3966
C -1.0663 -2.6784 -2.0211
H -1.2441 -3.5347 -2.6546
C 0.4570 -1.0650 -1.0711
C -0.3707 0.7251 0.5328
H -3.3972 -1.8712 1.8555
H -3.1370 -2.4237 -1.4697
C 0.2173 -2.1741 -1.8771